Electron affinities of radicals (calculated, isolated molecules, 298.15 K, ±2 kJ/mol)

radical             anion                electron affinity (kJ/mol)
O=C[CH]C=CC(F)(F)F  O=C[CH-]C=CC(F)(F)F  244
CC[N]C(=O)OCBr      CC[N-]C(=O)OCBr      295